## Reaction thermochemistry (computed, gas phase, 298.15 K, from a machine-learned potential, ±0.6 kcal/mol)

reaction: type | heat of reaction (kcal/mol) | Gibbs energy of reaction (kcal/mol)
FC1CCCC(C2CC2)O1 + hydrogen, [H][H] = CCCC1CCCC(F)O1: opening of the three-membered ring with hydrogen | -36.0 | -28.0
FC1CCCC(C2CC2)O1 + chlorine, ClCl = FC1CCCC(C2CC2Cl)O1 + hydrogen chloride, Cl: chlorination of a saturated carbon | -28.1 | -27.6
FC1CCCC(C2CC2)O1 + hydrogen, [H][H] = CC(C)C1CCCC(F)O1: opening of the three-membered ring with hydrogen | -37.2 | -29.2
FC1CCCC(C2CC2)O1 + chlorine, ClCl = FC1CC(Cl)CC(C2CC2)O1 + hydrogen chloride, Cl: chlorination of a saturated carbon | -31.2 | -30.7
C#CC(N)C(=O)OCBr + hydrogen chloride, Cl = C#CC(N)C(=O)OCCl + hydrogen bromide, Br: exchange of bromine for chlorine | 1.3 | 1.1
C#CC(N)C(=O)OCBr + hydrogen, [H][H] = C=CC(N)C(=O)OCBr: hydrogenation of the C#C bond to C=C | -43.5 | -34.3
C#CC(N)C(=O)OCBr + water, O = C#CC(N)C(=O)O + OCBr: hydrolysis of the C(=O)-O bond | 0.5 | -1.1
C#CC(N)C(=O)OCBr + ammonia, N = C#CC(N)C(=O)OCN + hydrogen bromide, Br: exchange of bromine for amino | -3.4 | -3.1
C#CC(N)C(=O)OCBr + methane, C = aminomethylacetylene, C#CCN + CC(=O)OCBr: exchange of groups with methane | 2.1 | -1.0
C#CC(N)C(=O)OCBr + chlorine, ClCl = C#CC(N)(Cl)C(=O)OCBr + hydrogen chloride, Cl: chlorination of a saturated carbon | -28.8 | -27.7
C#CC(N)C(=O)OCBr + methane, C = C#CC(C)N + O=COCBr: exchange of groups with methane | 7.2 | 4.9
C#CC(N)C(=O)OCBr + chlorine, ClCl = C#CC(N)C(=O)OC(Cl)Br + hydrogen chloride, Cl: chlorination of a saturated carbon | -24.6 | -24.0